# Conformers of C=CC/C=C(/C)C1CCC1, computed (gas phase, atoms numbered as in the SMILES, hydrogens last, ±0.4 kJ/mol)

conformer: shape, energy above the lowest (kJ/mol)
1: C1-C2-C3-C4 -8°; C2-C3-C4-C5 85°; C4-C5-C7-C8 142°, 0.0
2: C1-C2-C3-C4 -9°; C2-C3-C4-C5 92°; C4-C5-C7-C8 -147°, 0.5
3: C1-C2-C3-C4 -115°; C2-C3-C4-C5 -100°; C4-C5-C7-C8 -147°, 1.7
4: C1-C2-C3-C4 -119°; C2-C3-C4-C5 -128°; C4-C5-C7-C8 149°, 2.3
5: C1-C2-C3-C4 119°; C2-C3-C4-C5 -101°; C4-C5-C7-C8 -145°, 2.9